**Geometry (computed, gas phase, Å, at the energy minimum)**

30
C12H14O4
C -0.491 -1.993 -0.697
C -2.683 -1.414 -1.298
H 4.259 -0.360 1.140
O -0.727 -3.147 -0.960
O -1.387 -1.005 -0.825
C 0.821 -1.505 -0.191
H 1.623 -3.482 -0.208
H 0.269 0.567 -0.074
H -2.850 0.635 0.592
H -2.573 -1.818 -2.304
C 1.802 3.852 0.926
H -4.535 -0.488 -1.709
C 3.071 -2.041 0.490
C 1.050 -0.160 0.082
H 3.852 -2.769 0.650
O 1.559 2.474 0.621
O 3.648 2.050 1.322
C 1.831 -2.444 0.012
C 3.304 -0.699 0.765
C 2.295 0.240 0.562
H -3.054 -2.209 -0.652
H -3.154 0.574 -1.906
H -4.245 -0.424 0.781
H 1.999 3.972 1.988
C -3.795 0.336 0.142
C -3.580 -0.200 -1.266
C 2.595 1.662 0.879
H 2.655 4.219 0.362
H 0.898 4.376 0.641
H -4.455 1.201 0.134
SMILES: CCCOC(=O)c1cccc(C(=O)OC)c1

36
C14H20O2
H 2.539 4.681 -3.046
O 2.055 0.271 -1.501
H -1.689 -4.317 2.758
H -0.843 2.386 0.151
H -2.779 -3.104 2.093
C 0.392 4.488 -3.097
C -1.789 -3.258 2.522
H 1.993 2.235 -3.153
C 1.193 0.972 -1.028
H 1.780 4.772 -1.468
C 0.670 -3.138 2.210
H -0.758 -4.763 0.538
C -1.732 -0.513 1.682
H 1.497 -2.904 1.541
C 0.152 0.496 -0.077
H -2.478 -0.881 2.370
C 2.051 2.798 -2.221
H -1.778 -3.522 -0.203
H 0.789 -2.545 3.117
H 0.359 4.009 -4.076
C -1.765 0.831 1.317
C 1.741 4.261 -2.431
C -0.759 -1.377 1.177
H -0.413 4.073 -2.494
H -2.531 1.475 1.726
H -0.029 -3.483 -0.434
H 3.041 2.644 -1.795
C 0.180 -0.844 0.291
C -0.826 1.346 0.438
H 0.958 -1.463 -0.135
C -0.684 -2.853 1.550
O 1.071 2.278 -1.306
H 0.739 -4.194 2.478
H -1.726 -2.701 3.458
C -0.819 -3.704 0.283
H 0.198 5.550 -3.236
SMILES: CCCOC(=O)c1cccc(C(C)(C)C)c1